Conformers, calculated (isolated molecules, atoms numbered as in the SMILES, hydrogens last, ±0.1 kcal/mol):

FNC(=S)NBr:

conformer,shape,energy above the lowest (kcal/mol)
1,F1-N2-C3-S4 -158°; N2-C3-N5-Br6 175°,0.00
2,F1-N2-C3-S4 144°; N2-C3-N5-Br6 -33°,1.85
3,F1-N2-C3-S4 19°; N2-C3-N5-Br6 -25°,3.75
4,F1-N2-C3-S4 -5°; N2-C3-N5-Br6 169°,6.70

FNC(=S)NC(F)F:

conformer,shape,energy above the lowest (kcal/mol)
1,F1-N2-C3-S4 158°; N2-C3-N5-C6 -176°; C3-N5-C6-F7 -98°,0.00
2,F1-N2-C3-S4 140°; N2-C3-N5-C6 -14°; C3-N5-C6-F7 116°,3.55
3,F1-N2-C3-S4 156°; N2-C3-N5-C6 -176°; C3-N5-C6-F7 61°,4.84
4,F1-N2-C3-S4 -6°; N2-C3-N5-C6 176°; C3-N5-C6-F7 153°,6.77
5,F1-N2-C3-S4 6°; N2-C3-N5-C6 -16°; C3-N5-C6-F7 79°,7.12

FNC(=S)NCl:

conformer,shape,energy above the lowest (kcal/mol)
1,F1-N2-C3-S4 -157°; N2-C3-N5-Cl6 178°,0.00
2,F1-N2-C3-S4 143°; N2-C3-N5-Cl6 -30°,2.01
3,F1-N2-C3-S4 17°; N2-C3-N5-Cl6 32°,3.44
4,F1-N2-C3-S4 -3°; N2-C3-N5-Cl6 172°,6.63

FNC(=S)NOc1ccccc1:

conformer,shape,energy above the lowest (kcal/mol)
1,F1-N2-C3-S4 155°; N2-C3-N5-O6 170°; C3-N5-O6-C7 100°; N5-O6-C7-C8 -12°,0.00
2,F1-N2-C3-S4 158°; N2-C3-N5-O6 -159°; C3-N5-O6-C7 -100°; N5-O6-C7-C8 -177°,0.32
3,F1-N2-C3-S4 145°; N2-C3-N5-O6 -29°; C3-N5-O6-C7 124°; N5-O6-C7-C8 177°,1.28
4,F1-N2-C3-S4 17°; N2-C3-N5-O6 32°; C3-N5-O6-C7 -118°; N5-O6-C7-C8 -167°,1.71
5,F1-N2-C3-S4 22°; N2-C3-N5-O6 -18°; C3-N5-O6-C7 111°; N5-O6-C7-C8 -3°,2.49

FNC(=S)Nc1ccc(F)cc1:

conformer,shape,energy above the lowest (kcal/mol)
1,F1-N2-C3-S4 -155°; N2-C3-N5-C6 178°; C3-N5-C6-C7 -26°,0.00
2,F1-N2-C3-S4 -142°; N2-C3-N5-C6 15°; C3-N5-C6-C7 -152°,3.08
3,F1-N2-C3-S4 -20°; N2-C3-N5-C6 -8°; C3-N5-C6-C7 -130°,6.84
4,F1-N2-C3-S4 -3°; N2-C3-N5-C6 175°; C3-N5-C6-C7 -26°,8.02

FNC(=S)Nc1cccs1:

conformer,shape,energy above the lowest (kcal/mol)
1,F1-N2-C3-S4 157°; N2-C3-N5-C6 -176°; C3-N5-C6-C7 -177°,0.00
2,F1-N2-C3-S4 155°; N2-C3-N5-C6 -177°; C3-N5-C6-C7 23°,1.33
3,F1-N2-C3-S4 -142°; N2-C3-N5-C6 12°; C3-N5-C6-C7 -131°,4.66
4,F1-N2-C3-S4 -22°; N2-C3-N5-C6 -9°; C3-N5-C6-C7 66°,6.81